# Computed bonds broken and formed (gas phase, 298.15 K, bond dissociation enthalpies in kcal/mol, ±0.5 kcal/mol)

C=C(C(=O)O)C1CC1 + hydrogen bromide, Br -> O=C(O)Br + vinylcyclopropane, C=CC1CC1; broken C-C in C=C(C(=O)O)C1CC1 100.4, Br-H in hydrogen bromide, Br 87.2; formed C-Br in O=C(O)Br 68.8, C-H in vinylcyclopropane, C=CC1CC1 106.4; ΔH 187.6 - 175.2 = 12.4 kcal/mol

C=CCC1NC1CC#N + ammonia, N -> N#CCC1NC1N + propene, C=CC; broken C-C in C=CCC1NC1CC#N 82.1, N-H in ammonia, N 107.2; formed C-N in N#CCC1NC1N 95.5, C-H in propene, C=CC 87.4; ΔH 189.3 - 182.9 = 6.4 kcal/mol